Computed positions (nm), relaxed molecules. Atoms in no particular order

atom  x (nm)   y (nm)   z (nm)
C1    0.0825   -0.2339  -0.0094
N2    0.0692   0.1139   -0.1096
H3    -0.2162  0.1693   0.1683
N4    0.1775   -0.2784  -0.0946
C5    0.0498   -0.0897  -0.0227
H6    0.2210   -0.2168  -0.1607
H7    -0.2316  0.3486   0.1278
H8    -0.0587  0.3266   -0.0438
H9    0.2041   -0.3749  -0.0899
H10   -0.1041  -0.0437  0.1234
O11   0.0258   -0.3027  0.0731
C12   -0.0898  0.2415   0.0152
O13   0.1154   -0.0169  -0.1154
C14   -0.0222  0.1161   -0.0149
C15   -0.0386  -0.0125  0.0443
C16   -0.1842  0.2536   0.1088

Bonds of each atom but hydrogen, with their lengths:
C1: N4 0.1351, C5 0.1485, O11 0.1215
N2: O13 0.1388, C14 0.1316
N4: C1 0.1351, H6 0.1003, H9 0.1002
C5: C1 0.1485, O13 0.1349, C15 0.1351
O11: C1 0.1215
C12: H8 0.1081, C14 0.1456, C16 0.1335
O13: N2 0.1388, C5 0.1349
C14: N2 0.1316, C12 0.1456, C15 0.1425
C15: C5 0.1351, H10 0.1073, C14 0.1425
C16: H3 0.1080, H7 0.1079, C12 0.1335

Double bonds: C1=O11, C12=C16
Aromatic bonds: N2:O13, N2:C14, C5:O13, C5:C15, C14:C15

SMILES: C=Cc1cc(C(N)=O)on1

Atoms in the order of the SMILES: C16, C12, C14, C15, C5, C1, N4, O11, O13, N2

atom  x (nm)   y (nm)   z (nm)
H1    -0.0818  0.0949   0.1302
C2    -0.2197  0.1944   -0.0076
C3    0.1416   -0.1265  0.0150
H4    -0.2649  0.1742   -0.1044
F5    0.2989   -0.1707  0.1823
C6    -0.1556  -0.0554  -0.0140
Cl7   -0.1327  0.3505   -0.0234
C8    0.0997   -0.0128  -0.0403
H9    -0.0553  0.0600   -0.1727
H10   -0.1347  -0.1356  0.0551
C11   0.2844   -0.1485  0.0486
C12   -0.0403  0.0203   -0.0731
H13   0.3487   -0.0649  0.0211
H14   0.0746   -0.2083  0.0379
F15   0.3312   -0.2602  -0.0138
C16   -0.1267  0.0849   0.0323
H17   -0.2422  -0.0708  -0.0767
H18   -0.2980  0.2104   0.0659
H19   0.1728   0.0644   -0.0623

Bonds of each atom but hydrogen, with their lengths:
C2: H4 0.1087, Cl7 0.1794, C16 0.1491, H18 0.1086
C3: C8 0.1332, C11 0.1483, H14 0.1082
F5: C11 0.1363
C6: H10 0.1079, C12 0.1501, C16 0.1505, H17 0.1080
Cl7: C2 0.1794
C8: C3 0.1332, C12 0.1476, H19 0.1086
C11: C3 0.1483, F5 0.1363, H13 0.1090, F15 0.1362
C12: C6 0.1501, C8 0.1476, H9 0.1083, C16 0.1508
F15: C11 0.1362
C16: H1 0.1082, C2 0.1491, C6 0.1505, C12 0.1508

Double bond: C3=C8

SMILES: FC(F)/C=C/[C@H]1C[C@@H]1CCl

Atoms in the order of the SMILES: F15, C11, F5, C3, C8, C12, C6, C16, C2, Cl7

atom  x (nm)   y (nm)   z (nm)
H1    0.0203   0.1093   -0.2263
C2    -0.0527  -0.0813  0.1983
C3    0.0576   0.0301   -0.1615
C4    -0.0365  0.1546   0.0308
H5    0.1228   -0.0702  0.0825
F6    0.2308   0.1550   -0.0575
C7    0.2052   0.0552   -0.1424
H8    -0.2043  0.0607   -0.1398
H9    0.0026   -0.1809  0.0160
F10   0.2698   -0.0531  -0.0964
O11   -0.1914  -0.1096  0.1812
C12   0.0164   -0.0838  0.0636
H13   -0.2248  -0.0352  -0.0081
H14   -0.2357  -0.0969  0.2652
N15   -0.0477  0.2566   0.0843
N16   -0.1639  -0.0153  -0.0865
C17   -0.0317  0.0223   -0.0366
H18   -0.0395  0.0166   0.2451
H19   0.0473   -0.0642  -0.2148
H20   -0.0064  -0.1566  0.2624
F21   0.2616   0.0866   -0.2596

Bonds of each atom but hydrogen, with their lengths:
C2: O11 0.1426, C12 0.1514, H18 0.1093, H20 0.1092
C3: H1 0.1089, C7 0.1509, C17 0.1537, H19 0.1088
C4: N15 0.1157, C17 0.1486
F6: C7 0.1335
C7: C3 0.1509, F6 0.1335, F10 0.1342, F21 0.1338
F10: C7 0.1342
O11: C2 0.1426, H14 0.0958
C12: C2 0.1514, H5 0.1089, H9 0.1090, C17 0.1537
N15: C4 0.1157
N16: H8 0.1012, H13 0.1012, C17 0.1462
C17: C3 0.1537, C4 0.1486, C12 0.1537, N16 0.1462
F21: C7 0.1338

Triple bond: C4#N15

SMILES: N#C[C@](N)(CCO)CC(F)(F)F

Atoms in the order of the SMILES: N15, C4, C17, N16, C12, C2, O11, C3, C7, F10, F6, F21